Geometry (computed, isolated molecules, Å, at the energy minimum):

21
C8H10O3
H -1.2975 -2.2217 -1.0226
C -1.0734 -1.1869 -1.2410
H -0.6201 2.1568 1.5473
H 1.5798 0.7379 -2.2512
O -0.2141 1.5242 -1.6153
C 0.2676 -0.8287 -1.6813
H 1.7715 1.7900 -0.0373
H 2.3559 0.1287 -0.0554
H -1.6770 -0.4399 -0.7432
O -0.8009 -0.9166 -2.6306
C -0.3612 -0.9843 2.4273
C -0.9795 0.2045 2.6236
H -0.7792 1.2178 -2.3341
H 1.0103 -1.6139 -1.7695
C 1.4609 0.7493 -0.1164
H -0.4549 -1.9507 2.8862
C 0.5566 0.4176 1.0137
C 0.8123 0.5665 -1.4870
C -0.3788 1.1201 1.7001
O 0.5811 -0.8770 1.4510
H -1.7594 0.4059 3.3359

Structure: O[C@@H](Cc1ccco1)[C@H]1CO1